# Bond lengths and angles, calculated (isolated molecules, atoms numbered as in the SMILES, hydrogens last)

## CC(C)(C)OC(=O)c1nc(Cl)ccc1NC(=O)CC(F)(F)F

bond	length (Å)
C1-C2	1.517
C2-C3	1.519
C2-C4	1.519
C2-O5	1.470
O5-C6	1.315
C6=O7	1.220
C6-C8	1.501
C8:N9	1.340
N9:C10	1.308
C10-Cl11	1.732
C10:C12	1.394
C12:C13	1.378
C13:C14	1.404
C14-N15	1.393
N15-C16	1.365
C16=O17	1.214
C16-C18	1.522
C18-C19	1.509
C19-F20	1.336
C19-F21	1.340
C19-F22	1.334
C14:C8	1.407
C1-H23	1.088
C1-H24	1.088
C1-H25	1.089
C3-H26	1.089
C3-H27	1.090
C3-H28	1.086
C4-H29	1.086
C4-H30	1.089
C4-H31	1.090
C12-H32	1.079
C13-H33	1.076
N15-H34	1.016
C18-H35	1.086
C18-H36	1.089

angle	value (degrees)
C1-C2-C3	110.8
C1-C2-C4	110.7
C1-C2-O5	102.1
C3-C2-C4	112.7
C3-C2-O5	109.9
C4-C2-O5	110.1
C2-O5-C6	121.1
O5-C6-O7	125.1
O5-C6-C8	112.2
O7-C6-C8	122.7
C6-C8-N9	115.9
C6-C8-C14	121.7
N9-C8-C14	122.5
C8-N9-C10	118.6

## CC(C)(C)OC(=O)c1nnsn1

bond	length (Å)
C1-C2	1.517
C2-C3	1.519
C2-C4	1.519
C2-O5	1.470
O5-C6	1.325
C6=O7	1.202
C6-C8	1.502
C8:N9	1.369
N9:N10	1.293
N10:S11	1.660
S11:N12	1.609
N12:C8	1.319
C1-H13	1.089
C1-H14	1.088
C1-H15	1.088
C3-H16	1.086
C3-H17	1.090
C3-H18	1.090
C4-H19	1.086
C4-H20	1.090
C4-H21	1.089

angle	value (degrees)
C1-C2-C3	110.8
C1-C2-C4	110.9
C1-C2-O5	102.4
C3-C2-C4	112.6
C3-C2-O5	109.9
C4-C2-O5	109.8
C2-O5-C6	120.2
O5-C6-O7	127.8
O5-C6-C8	110.1
O7-C6-C8	122.0
C6-C8-N9	122.2
C6-C8-N12	120.4
N9-C8-N12	117.4
C8-N9-N10	111.3

## CC(C)(C)O[C@@H](S)O/N=C/c1ncn[nH]1

bond	length (Å)
C1-C2	1.521
C2-C3	1.517
C2-C4	1.521
C2-O5	1.452
O5-C6	1.372
C6-S7	1.814
C6-O8	1.422
O8-N9	1.386
N9=C10	1.277
C10-C11	1.451
C11:N12	1.322
N12:C13	1.359
C13:N14	1.322
N14:N15	1.348
N15:C11	1.343
C1-H16	1.090
C1-H17	1.089
C1-H18	1.089
C3-H19	1.089
C3-H20	1.088
C3-H21	1.089
C4-H22	1.090
C4-H23	1.089
C4-H24	1.090
C6-H25	1.088
S7-H26	1.338
C10-H27	1.084
C13-H28	1.075
N15-H29	1.005

angle	value (degrees)
C1-C2-C3	110.6
C1-C2-C4	111.5
C1-C2-O5	111.3
C3-C2-C4	110.5
C3-C2-O5	103.0
C4-C2-O5	109.7
C2-O5-C6	117.7
O5-C6-S7	104.7
O5-C6-O8	113.3
S7-C6-O8	113.3
C6-O8-N9	110.5
O8-N9-C10	110.7
N9-C10-C11	117.5
C10-C11-N12	125.8

## CC(C)(C)O[C@@H](S)O/N=C\c1ncn[nH]1

bond	length (Å)
C1-C2	1.516
C2-C3	1.521
C2-C4	1.521
C2-O5	1.457
O5-C6	1.366
C6-S7	1.812
C6-O8	1.432
O8-N9	1.391
N9=C10	1.282
C10-C11	1.451
C11:N12	1.328
N12:C13	1.353
C13:N14	1.325
N14:N15	1.342
N15:C11	1.347
C1-H16	1.089
C1-H17	1.088
C1-H18	1.089
C3-H19	1.090
C3-H20	1.089
C3-H21	1.089
C4-H22	1.089
C4-H23	1.089
C4-H24	1.089
C6-H25	1.088
S7-H26	1.339
C10-H27	1.080
C13-H28	1.075
N15-H29	1.005

angle	value (degrees)
C1-C2-C3	110.7
C1-C2-C4	110.7
C1-C2-O5	103.2
C3-C2-C4	111.5
C3-C2-O5	111.1
C4-C2-O5	109.3
C2-O5-C6	116.9
O5-C6-S7	106.2
O5-C6-O8	107.2
S7-C6-O8	111.8
C6-O8-N9	109.0
O8-N9-C10	111.6
N9-C10-C11	128.4
C10-C11-N12	123.3

## CC(C)(C)O[C@@H](c1ccccc1)c1ccccc1C(=O)O

bond	length (Å)
C1-C2	1.524
C2-C3	1.518
C2-C4	1.524
C2-O5	1.439
O5-C6	1.420
C6-C7	1.514
C7:C8	1.395
C8:C9	1.388
C9:C10	1.393
C10:C11	1.389
C11:C12	1.393
C6-C13	1.523
C13:C14	1.393
C14:C15	1.390
C15:C16	1.388
C16:C17	1.387
C17:C18	1.398
C18-C19	1.486
C19=O20	1.208
C19-O21	1.349
C12:C7	1.392
C18:C13	1.407
C1-H22	1.090
C1-H23	1.090
C1-H24	1.089
C3-H25	1.089
C3-H26	1.089
C3-H27	1.089
C4-H28	1.090
C4-H29	1.089
C4-H30	1.090
C6-H31	1.084
C8-H32	1.082
C9-H33	1.081
C10-H34	1.081
C11-H35	1.081
C12-H36	1.082
C14-H37	1.080
C15-H38	1.081
C16-H39	1.080
C17-H40	1.079
O21-H41	0.965

angle	value (degrees)
C1-C2-C3	110.3
C1-C2-C4	111.2
C1-C2-O5	111.2
C3-C2-C4	110.1
C3-C2-O5	103.6
C4-C2-O5	110.2
C2-O5-C6	116.2
O5-C6-C7	108.4
O5-C6-C13	110.3
C7-C6-C13	110.6
C6-C7-C8	120.2
C6-C7-C12	120.5
C8-C7-C12	119.2
C7-C8-C9	120.4

## CC(C)(C)O[C@@H](c1ncno1)n1nnc2ccncc21

bond	length (Å)
C1-C2	1.521
C2-C3	1.520
C2-C4	1.516
C2-O5	1.458
O5-C6	1.389
C6-C7	1.500
C7:N8	1.292
N8:C9	1.375
C9:N10	1.301
N10:O11	1.402
C6-N12	1.446
N12:N13	1.355
N13:N14	1.290
N14:C15	1.378
C15:C16	1.399
C16:C17	1.378
C17:N18	1.359
N18:C19	1.320
C19:C20	1.402
O11:C7	1.332
C20:N12	1.362
C20:C15	1.392
C1-H21	1.089
C1-H22	1.090
C1-H23	1.089
C3-H24	1.089
C3-H25	1.090
C3-H26	1.089
C4-H27	1.089
C4-H28	1.088
C4-H29	1.089
C6-H30	1.091
C9-H31	1.076
C16-H32	1.079
C17-H33	1.081
C19-H34	1.081

angle	value (degrees)
C1-C2-C3	111.5
C1-C2-C4	110.7
C1-C2-O5	111.4
C3-C2-C4	110.9
C3-C2-O5	109.2
C4-C2-O5	102.8
C2-O5-C6	117.5
O5-C6-C7	106.2
O5-C6-N12	111.9
C7-C6-N12	110.8
C6-C7-N8	128.7
C6-C7-O11	116.7
N8-C7-O11	114.5
C7-N8-C9	101.2